# Conformers (computed, gas phase, atoms numbered as in the SMILES, hydrogens last, from a machine-learned potential, ±0.1 kcal/mol)

## F[C@H](Cl)S[C@@H]1NC[C@@H](Cl)CS1

conformer: shape | relative energy (kcal/mol)
1: F1-C2-S4-C5 -67°; C2-S4-C5-N6 -64°; S4 on C5 equatorial; Cl9 on C8 equatorial | 0.00
2: F1-C2-S4-C5 -65°; C2-S4-C5-N6 72°; S4 on C5 equatorial; Cl9 on C8 equatorial | 1.16
3: F1-C2-S4-C5 78°; C2-S4-C5-N6 -60°; S4 on C5 equatorial; Cl9 on C8 equatorial | 1.83
4: F1-C2-S4-C5 -179°; C2-S4-C5-N6 -178°; S4 on C5 equatorial; Cl9 on C8 equatorial | 2.62
5: F1-C2-S4-C5 72°; C2-S4-C5-N6 82°; S4 on C5 equatorial; Cl9 on C8 equatorial | 3.67

## FC(F)(CC[C@H]1CCC[C@H]2CCC[C@H]21)c1nnn[nH]1

1: F1-C2-C4-C5 59°; C2-C4-C5-C6 -180°; C4-C5-C6-C7 176°; F1-C2-C15-N16 -160°; C5 on C6 equatorial; C11 on C10 equatorial; C13 on C14 axial | 0.00
2: F1-C2-C4-C5 -175°; C2-C4-C5-C6 -178°; C4-C5-C6-C7 175°; F1-C2-C15-N16 -86°; C5 on C6 equatorial; C11 on C10 equatorial; C13 on C14 axial | 0.52
3: F1-C2-C4-C5 -174°; C2-C4-C5-C6 -177°; C4-C5-C6-C7 175°; F1-C2-C15-N16 -92°; C5 on C6 equatorial; C11 on C10 equatorial; C13 on C14 axial | 0.53
4: F1-C2-C4-C5 -168°; C2-C4-C5-C6 -73°; C4-C5-C6-C7 177°; F1-C2-C15-N16 -73°; C5 on C6 equatorial; C11 on C10 equatorial; C13 on C14 axial | 0.84
5: F1-C2-C4-C5 -58°; C2-C4-C5-C6 -177°; C4-C5-C6-C7 175°; F1-C2-C15-N16 -117°; C5 on C6 equatorial; C11 on C10 equatorial; C13 on C14 axial | 1.15

## FC(F)(CC[C@H]1CCC[C@@H]2CCC[C@@H]21)c1nnn[nH]1

1: F1-C2-C4-C5 58°; C2-C4-C5-C6 171°; C4-C5-C6-C7 66°; F1-C2-C15-N16 -158°; C5 on C6 equatorial; C11 on C10 axial; C13 on C14 equatorial | 0.00
2: F1-C2-C4-C5 168°; C2-C4-C5-C6 56°; C4-C5-C6-C7 66°; F1-C2-C15-N16 -84°; C5 on C6 equatorial; C11 on C10 axial; C13 on C14 equatorial | 0.27
3: F1-C2-C4-C5 -177°; C2-C4-C5-C6 175°; C4-C5-C6-C7 56°; F1-C2-C15-N16 -90°; C5 on C6 axial; C11 on C10 equatorial; C13 on C14 axial | 0.44
4: F1-C2-C4-C5 -60°; C2-C4-C5-C6 174°; C4-C5-C6-C7 63°; F1-C2-C15-N16 -114°; C5 on C6 equatorial; C11 on C10 axial; C13 on C14 equatorial | 0.84
5: F1-C2-C4-C5 -59°; C2-C4-C5-C6 175°; C4-C5-C6-C7 -69°; F1-C2-C15-N16 -106°; C5 on C6 equatorial; C11 on C10 axial; C13 on C14 equatorial | 1.28

## FC(F)(CS[C@H]1CNCSC1)[C@H]1CCNc2ncncc2C1(F)F

1: F1-C2-C4-S5 179°; C2-C4-S5-C6 96°; C4-S5-C6-C7 66°; F1-C2-C12-C13 -73°; S5 on C6 equatorial | 0.00
2: F1-C2-C4-S5 57°; C2-C4-S5-C6 125°; C4-S5-C6-C7 164°; F1-C2-C12-C13 36°; S5 on C6 equatorial | 0.03
3: F1-C2-C4-S5 -57°; C2-C4-S5-C6 111°; C4-S5-C6-C7 169°; F1-C2-C12-C13 160°; S5 on C6 equatorial | 1.27
4: F1-C2-C4-S5 -53°; C2-C4-S5-C6 61°; C4-S5-C6-C7 55°; F1-C2-C12-C13 -53°; S5 on C6 equatorial | 1.46
5: F1-C2-C4-S5 172°; C2-C4-S5-C6 155°; C4-S5-C6-C7 163°; F1-C2-C12-C13 -77°; S5 on C6 equatorial | 1.76

## FC(F)(Cl)c1nc(Cl)ns1

conformer: shape; relative energy (kcal/mol)
1: F1-C2-C5-N6 -58°; 0.00
2: F1-C2-C5-N6 122°; 1.40

## FC(F)(F)C#C[C@H](Br)Sc1cnncn1

conformer: shape | relative energy (kcal/mol)
1: C6-C7-S9-C10 -160°; C7-S9-C10-C11 -172° | 0.00
2: C6-C7-S9-C10 -161°; C7-S9-C10-C11 -172° | 0.02
3: C6-C7-S9-C10 -73°; C7-S9-C10-C11 175° | 0.79
4: C6-C7-S9-C10 -73°; C7-S9-C10-C11 175° | 0.79
5: C6-C7-S9-C10 -74°; C7-S9-C10-C11 176° | 0.79